# Conformers, calculated (gas phase, atoms numbered as in the SMILES, hydrogens last, ±0.004 eV)

## Nc1ccc([C@H]2C=C(C(F)(F)F)C2)cc1

conformer	shape	energy above the lowest (eV)
1	H16-N1-C2-C3 156°; C4-C5-C6-C7 142°; C7-C8-C9-F10 0°	0.000
2	H16-N1-C2-C3 -157°; C4-C5-C6-C7 133°; C7-C8-C9-F10 -120°	0.001

## O=C(O)C1=C[C@H](Cc2ccccc2)C1

conformer	shape	energy above the lowest (eV)
1	O1-C2-O3-H15 0°; O1-C2-C4-C5 -178°; C5-C6-C7-C8 69°; C6-C7-C8-C9 -93°	0.000
2	O1-C2-O3-H15 0°; O1-C2-C4-C5 180°; C5-C6-C7-C8 -170°; C6-C7-C8-C9 103°	0.008
3	O1-C2-O3-H15 0°; O1-C2-C4-C5 2°; C5-C6-C7-C8 69°; C6-C7-C8-C9 -95°	0.019
4	O1-C2-O3-H15 0°; O1-C2-C4-C5 -178°; C5-C6-C7-C8 -51°; C6-C7-C8-C9 -98°	0.026
5	O1-C2-O3-H15 0°; O1-C2-C4-C5 -178°; C5-C6-C7-C8 -48°; C6-C7-C8-C9 -96°	0.026

## O=C(O)C1=C[C@H](c2ccc(C(F)(F)F)cc2)C1

conformer	shape	energy above the lowest (eV)
1	O1-C2-O3-H18 0°; O1-C2-C4-C5 180°; C5-C6-C7-C8 -42°; C9-C10-C11-F12 -41°	0.000
2	O1-C2-O3-H18 0°; O1-C2-C4-C5 180°; C5-C6-C7-C8 142°; C9-C10-C11-F12 -45°	0.002
3	O1-C2-O3-H18 179°; O1-C2-C4-C5 179°; C5-C6-C7-C8 -44°; C9-C10-C11-F12 -41°	0.201
4	O1-C2-O3-H18 179°; O1-C2-C4-C5 179°; C5-C6-C7-C8 136°; C9-C10-C11-F12 -30°	0.202
5	O1-C2-O3-H18 -180°; O1-C2-C4-C5 3°; C5-C6-C7-C8 145°; C9-C10-C11-F12 174°	0.224

## O=C(O)C1=C[C@H](c2ccc(Cl)cc2)C1

conformer	shape	energy above the lowest (eV)
1	O1-C2-O3-H15 0°; O1-C2-C4-C5 180°; C5-C6-C7-C8 141°	0.000
2	O1-C2-O3-H15 179°; O1-C2-C4-C5 179°; C5-C6-C7-C8 -45°	0.197